Conformers (calculated, isolated molecules, atoms numbered as in the SMILES, hydrogens last, from a machine-learned potential, ±0.1 kcal/mol)

OCC[C@@H]1SCC[C@H]1B(O)O

conformer	shape	ΔE (kcal/mol)
1	H12-O1-C2-C3 89°; O1-C2-C3-C4 -57°; C2-C3-C4-S5 -60°; C7-C8-B9-O10 110°; C8-B9-O10-H23 3°	0.00
2	H12-O1-C2-C3 170°; O1-C2-C3-C4 -63°; C2-C3-C4-S5 -62°; C7-C8-B9-O10 38°; C8-B9-O10-H23 177°	0.46
3	H12-O1-C2-C3 60°; O1-C2-C3-C4 53°; C2-C3-C4-S5 -173°; C7-C8-B9-O10 115°; C8-B9-O10-H23 12°; hydrogen bond O10-H···O1 1.89 Å	0.53
4	H12-O1-C2-C3 -57°; O1-C2-C3-C4 178°; C2-C3-C4-S5 -176°; C7-C8-B9-O10 80°; C8-B9-O10-H23 -177°	3.90
5	H12-O1-C2-C3 178°; O1-C2-C3-C4 175°; C2-C3-C4-S5 -176°; C7-C8-B9-O10 -98°; C8-B9-O10-H23 177°	4.23

CC(=O)c1cnc(C(C)(C)C)cn1

conformer	shape	ΔE (kcal/mol)
1	C1-C2-C4-C5 180°; N6-C7-C8-C9 -180°	0.00
2	C1-C2-C4-C5 -179°; N6-C7-C8-C9 -1°	0.84
3	C1-C2-C4-C5 0°; N6-C7-C8-C9 -180°	4.99